Isomers, computed (gas phase, 298.15 K):

**C5H10OS (±0.3 kcal/mol)**

isomer: enthalpy above the lowest of these (kcal/mol)
- CO[C@]1(C)CCS1: 15.9
- C[C@H](CS)CC=O: 0.0

**C10H19NO (±0.2 kcal/mol)**

- O[C@H](C1CCCCC1)[C@@H]1CCN1: 4.0
- O[C@H](C1CCCCC1)[C@H]1CCN1: 0.0

**C7H14BNO2 (±0.2 kcal/mol)**

- NC[C@H]1C=CCC[C@@H]1B(O)O: 1.3
- NC[C@H]1C=CCC[C@H]1B(O)O: 0.0

**C6H7BrN2S (±0.5 kcal/mol)**

- NNc1cc(Br)ccc1S: 23.2
- CCc1cc(Br)nc(S)n1: 0.0

**C5H3BrFN (±0.4 kcal/mol)**

- Fc1cnccc1Br: 9.1
- Fc1ccncc1Br: 7.7
- Fc1cccnc1Br: 7.6
- Fc1ccc(Br)nc1: 6.7
- Fc1ccnc(Br)c1: 4.5
- Fc1ccc(Br)cn1: 1.6
- Fc1cc(Br)ccn1: 0.8
- Fc1cccc(Br)n1: 0.0

**C14H25N3S (±0.8 kcal/mol)**

- C=C[C@]1(/C=C/[C@@]2(N)CCS[C@@H](C)CN2)CCNC1: 32.7
- C[C@H]([C@H]1CNC[C@@H]2SC[C@@H]12)N1CC[C@@H]2CNC[C@@H]21: 31.9
- Cc1scnc1N[C@H](N(C)C)C1(C(C)(C)C)CC1: 25.2
- CC(C)c1cc(N(C)[C@H]2CCCCSCC2)[nH]n1: 16.2
- CC(C)[C@H]1CS[C@H](C(C)C)[C@@H]2CN(C#N)CN[C@@H]21: 4.3
- CC(C)(C)[C@H]1CCSC[C@H]1CCCc1nnc[nH]1: 0.0

**C7H14ClN (±0.19 kcal/mol)**

- CC(C)(C)C/C=N\CCl: 3.1
- CC(C)(C)C/C=N/CCl: 0.0

**C5H6N2O2 (±0.4 kcal/mol)**

- N#C[C@H]1CC(=O)N(O)C1: 39.1
- N#CN1C[C@H](O)CC1=O: 14.6
- N#C[C@H]1C[C@H](N)C(=O)O1: 11.3
- N#C[C@H]1C[C@@H](N)OC1=O: 3.4
- N#CCC(=O)CC(N)=O: 0.0